Conformers (computed, gas phase, atoms numbered as in the SMILES, hydrogens last, ±0.004 eV)

**O=C(O)c1nc(-c2ccccc2)co1**

conformer	shape	ΔE (eV)
1	O1-C2-O3-H15 180°; O1-C2-C4-N5 179°; N5-C6-C7-C8 0°; hydrogen bond O3-H···N5 2.16 Å	0.000
2	O1-C2-O3-H15 0°; O1-C2-C4-N5 180°; N5-C6-C7-C8 0°	0.042
3	O1-C2-O3-H15 0°; O1-C2-C4-N5 1°; N5-C6-C7-C8 -180°	0.069
4	O1-C2-O3-H15 -180°; O1-C2-C4-N5 0°; N5-C6-C7-C8 -180°	0.178

**CC(C)(C)[C@H]1CCCC[C@@H]1/N=N/c1ccccc1**

conformer	shape	ΔE (eV)
1	C1-C2-C5-C6 42°; C9-C10-N11-N12 107°; N11-N12-C13-C14 -3°; C2 on C5 equatorial; N11 on C10 equatorial	0.000
2	C1-C2-C5-C6 161°; C9-C10-N11-N12 -41°; N11-N12-C13-C14 178°; C2 on C5 equatorial; N11 on C10 equatorial	0.096
3	C1-C2-C5-C6 45°; C9-C10-N11-N12 -52°; N11-N12-C13-C14 179°; C2 on C5 equatorial; N11 on C10 equatorial	0.096
4	C1-C2-C5-C6 -175°; C9-C10-N11-N12 106°; N11-N12-C13-C14 171°	0.167

**FC(F)CSCC1CCC1**

conformer	shape	ΔE (eV)
1	F1-C2-C4-S5 -172°; C2-C4-S5-C6 -74°; C4-S5-C6-C7 -60°; S5-C6-C7-C8 -60°	0.000
2	F1-C2-C4-S5 -172°; C2-C4-S5-C6 -77°; C4-S5-C6-C7 -72°; S5-C6-C7-C8 -178°	0.012
3	F1-C2-C4-S5 69°; C2-C4-S5-C6 -78°; C4-S5-C6-C7 -167°; S5-C6-C7-C8 69°	0.018
4	F1-C2-C4-S5 -72°; C2-C4-S5-C6 74°; C4-S5-C6-C7 62°; S5-C6-C7-C8 67°	0.031
5	F1-C2-C4-S5 172°; C2-C4-S5-C6 84°; C4-S5-C6-C7 92°; S5-C6-C7-C8 -50°	0.046

**CSCSSC**

conformer	shape	ΔE (eV)
1	C1-S2-C3-S4 -65°; S2-C3-S4-S5 -66°; C3-S4-S5-C6 93°	0.000
2	C1-S2-C3-S4 -74°; S2-C3-S4-S5 167°; C3-S4-S5-C6 86°	0.034
3	C1-S2-C3-S4 -75°; S2-C3-S4-S5 169°; C3-S4-S5-C6 -87°	0.043
4	C1-S2-C3-S4 65°; S2-C3-S4-S5 66°; C3-S4-S5-C6 86°	0.046
5	C1-S2-C3-S4 176°; S2-C3-S4-S5 -77°; C3-S4-S5-C6 90°	0.079

14
CSCSSC conformer 1, 0.000 eV
C -1.5690 -0.1696 1.3399
S 0.2025 -0.0848 1.6382
C 0.5647 1.4655 0.8084
S 0.3219 1.5122 -0.9920
S 1.7413 0.2331 -1.6731
C 0.8582 -1.3425 -1.7788
H -2.0802 0.6666 1.8127
H -1.9193 -1.0986 1.7831
H -1.7766 -0.1779 0.2718
H -0.0675 2.2646 1.2005
H 1.6042 1.6987 1.0266
H 0.5785 -1.6854 -0.7877
H -0.0147 -1.2368 -2.4168
H 1.5561 -2.0451 -2.2328

14
CSCSSC conformer 2, 0.034 eV
C 1.9117 -2.1201 -0.9969
S 1.5878 -0.5118 -1.7403
C 0.7118 0.2656 -0.3840
S -0.9677 -0.4302 -0.2617
S -1.5937 0.2403 1.5509
C -2.2697 1.8717 1.1597
H 2.4104 -2.7197 -1.7540
H 2.5648 -2.0166 -0.1332
H 0.9825 -2.6047 -0.7089
H 0.6619 1.3292 -0.6065
H 1.2296 0.1116 0.5611
H -1.4934 2.5344 0.7872
H -3.0715 1.7804 0.4331
H -2.6643 2.2698 2.0934

14
CSCSSC conformer 3, 0.043 eV
C -0.2472 1.8495 1.5612
S 1.5175 1.6073 1.2953
C 1.4466 0.4306 -0.0547
S 0.9738 -1.2070 0.5890
S 0.5857 -2.2502 -1.1117
C -1.1568 -1.8684 -1.4098
H -0.7040 2.3203 0.6931
H -0.7348 0.9022 1.7769
H -0.3483 2.5082 2.4199
H 0.7298 0.7500 -0.8095
H 2.4392 0.3769 -0.4945
H -1.4494 -2.4306 -2.2953
H -1.2935 -0.8066 -1.5981
H -1.7585 -2.1822 -0.5619

14
CSCSSC conformer 4, 0.046 eV
C 2.5625 1.1752 0.5436
S 1.0944 1.5982 -0.4055
C 0.5740 -0.0555 -0.8629
S 0.0534 -1.1463 0.4983
S -1.6291 -0.2481 1.1847
C -2.8953 -0.9350 0.0912
H 2.9767 2.1067 0.9208
H 2.2965 0.5344 1.3811
H 3.3017 0.6836 -0.0859
H 1.3903 -0.5909 -1.3514
H -0.2429 0.0526 -1.5730
H -2.7231 -0.6297 -0.9376
H -2.9128 -2.0180 0.1665
H -3.8463 -0.5271 0.4302

**O=C1NC(=O)[C@H]([N+](=O)[O-])[C@H]1CF**

conformer	shape	ΔE (eV)
1	C4-C6-N7-O8 -66°; C6-C10-C11-F12 53°	0.000
2	C4-C6-N7-O8 -73°; C6-C10-C11-F12 -61°	0.060
3	C4-C6-N7-O8 125°; C6-C10-C11-F12 -179°	0.195

17
O=C1NC(=O)[C@H]([N+](=O)[O-])[C@H]1CF conformer 1, 0.000 eV
O 0.4456 -1.7644 2.0308
C 0.0987 -1.2415 1.0082
N -0.7914 -1.7700 0.0891
C -1.0617 -0.9565 -0.9900
O -1.7430 -1.2214 -1.9387
C -0.3415 0.3710 -0.7236
N 0.4134 0.7552 -1.9541
O 1.3375 0.0231 -2.2752
O 0.0515 1.7558 -2.5435
C 0.5655 0.1075 0.4721
C 0.5191 1.1709 1.5426
F -0.8035 1.3804 1.9020
H -1.1942 -2.6885 0.1874
H -1.0747 1.1525 -0.5469
H 1.5946 -0.0301 0.1345
H 1.0631 0.8403 2.4245
H 0.9210 2.1155 1.1807

17
O=C1NC(=O)[C@H]([N+](=O)[O-])[C@H]1CF conformer 2, 0.060 eV
O 1.3733 -2.2771 -0.6794
C 0.5414 -1.4941 -0.3090
N -0.6339 -1.8190 0.3480
C -1.4042 -0.7400 0.7286
O -2.4797 -0.7766 1.2538
C -0.5960 0.5154 0.3712
N -1.5026 1.4486 -0.3690
O -1.7851 1.1391 -1.5161
O -1.9117 2.4184 0.2371
C 0.5777 0.0186 -0.4612
C 1.9191 0.5765 -0.0400
F 1.8833 1.9502 -0.1850
H -0.9187 -2.7715 0.5143
H -0.3055 1.0383 1.2784
H 0.3969 0.2432 -1.5132
H 2.1330 0.3553 1.0063
H 2.7125 0.1747 -0.6648

17
O=C1NC(=O)[C@H]([N+](=O)[O-])[C@H]1CF conformer 3, 0.195 eV
O -0.7576 2.3514 -1.0749
C -0.2471 1.3018 -0.8072
N 0.7963 0.7163 -1.5196
C 1.1526 -0.5415 -1.1015
O 1.9973 -1.2523 -1.5703
C 0.2579 -0.8773 0.0994
N -0.6225 -2.0215 -0.2965
O -0.6049 -3.0158 0.4035
O -1.3055 -1.8490 -1.2939
C -0.5680 0.3807 0.3652
C -0.1597 1.0034 1.6938
F -0.9195 2.1161 1.9472
H 1.1968 1.1473 -2.3379
H 0.8511 -1.2252 0.9399
H -1.6375 0.1797 0.3730
H 0.8909 1.3004 1.6815
H -0.3207 0.2856 2.4984

**C#C[C@@H]1CC[C@H]([C@H]2CO2)CC1**

conformer	shape	ΔE (eV)
1	C5-C6-C7-C8 93°; C2 on C3 axial; C7 on C6 equatorial	0.000
2	C5-C6-C7-C8 -26°; C2 on C3 axial; C7 on C6 equatorial	0.036
3	C5-C6-C7-C8 -144°; C2 on C3 axial; C7 on C6 equatorial	0.049
4	C5-C6-C7-C8 92°	0.261
5	C5-C6-C7-C8 95°	0.274